Enthalpies of isomers (calculated, gas phase, 298.15 K):

C9H13NO2 (±0.2 kcal/mol)

isomer: relative enthalpy (kcal/mol)
NC(=O)[C@H](C=O)/C=C\C1CCC1: 0.3
NC(=O)[C@H](C=O)/C=C/C1CCC1: 0.0

C16H26N2OS (±0.3 kcal/mol)

CC[C@H]1OCNC[C@@H]1C#C[C@H]1CC[C@@H]2SCC[C@H]2NC1: 4.8
CC[C@H]1OCNC[C@@H]1C#C[C@H]1CC[C@H]2SCC[C@@H]2NC1: 4.6
CC[C@H]1OCNC[C@@H]1C#C[C@H]1CC[C@@H]2SCC[C@@H]2NC1: 0.0

C6H8O4S (±0.2 kcal/mol)

CS(=O)(=O)/C=C/C=C\C(=O)O: 2.2
CS(=O)(=O)/C=C/C=C/C(=O)O: 0.0
CS(=O)(=O)/C=C\C=C\C(=O)O: 3.0
CS(=O)(=O)/C=C\C=C/C(=O)O: 3.7

C6H8F2O3S (±0.2 kcal/mol)

C[S@](=O)/C=C\C(=O)OCC(F)F: 2.6
C[S@](=O)/C=C/C(=O)OCC(F)F: 0.0

C8H12O2S (±0.2 kcal/mol)

CC(=O)[C@H]1C[C@@H](S)CCC1=O: 0.5
CC(=O)[C@H]1C[C@H](S)CCC1=O: 0.0

C8H11N3O (±0.5 kcal/mol)

CCOc1cnnc2c1NCC2: 45.1
C=C(NO)c1ccnc(CN)c1: 62.1
CN(CC(N)=O)c1cccnc1: 11.9
CC(C)c1cnc(C(N)=O)nc1: 0.0
CN(CCC#N)C(=O)CCC#N: 17.1